## Reaction enthalpies from bond strengths, computed (isolated molecules, 298.15 K, bond dissociation enthalpies in kJ/mol, from a machine-learned potential, ±2 kJ/mol)

CC(=O)NC1CCC(C#N)CC1 + OO (hydrogen peroxide) -> O (water) + CC(=O)NC1CCC(O)(C#N)CC1
Broken: H-C in CC(=O)NC1CCC(C#N)CC1 382, O-O in OO (hydrogen peroxide) 210
Formed: H-O in O (water) 496, C-O in CC(=O)NC1CCC(O)(C#N)CC1 362
ΔH = 592 - 858 = -266 kJ/mol